Electron affinities of radicals (computed, isolated molecules, 298.15 K, machine-learned potential, ±0.7 kcal/mol)

radical: anion; electron affinity (kcal/mol)
CSC1CC(C(F)(F)Cl)C1[N]N: CSC1CC(C(F)(F)Cl)C1[N-]N; 16.5
CSC1CC(C(F)(F)Cl)C1N[NH]: CSC1CC(C(F)(F)Cl)C1N[NH-]; 15.7
[CH2]C(=O)NCNC(=O)c1cccc(OC(C)=O)c1: [CH2-]C(=O)NCNC(=O)c1cccc(OC(C)=O)c1; 51.4
CC(=O)[N]CNC(=O)c1cccc(OC(C)=O)c1: CC(=O)[N-]CNC(=O)c1cccc(OC(C)=O)c1; 77.2
CC(=O)NC[N]C(=O)c1cccc(OC(C)=O)c1: CC(=O)NC[N-]C(=O)c1cccc(OC(C)=O)c1; 81.5
[CH2]C(=O)Oc1cccc(C(=O)NCNC(C)=O)c1: [CH2-]C(=O)Oc1cccc(C(=O)NCNC(C)=O)c1; 55.1